# Calculated proton affinities of Nc1cccc2ccc(C(F)(F)F)cc12 (gas phase, 298.15 K, ±0.6 kcal/mol)

ion formed	atom	proton affinity (kcal/mol)
[NH3+]c1cccc2ccc(C(F)(F)F)cc12	N	207.4